Conformers (calculated, isolated molecules, atoms numbered as in the SMILES, hydrogens last, machine-learned potential, ±0.4 kJ/mol)

COC(=O)/C=C\CSC:

conformer	shape	ΔE (kJ/mol)
1	C1-O2-C3-O4 0°; O2-C3-C5-C6 -178°; C5-C6-C7-S8 -107°; C6-C7-S8-C9 69°	0.00
2	C1-O2-C3-O4 0°; O2-C3-C5-C6 -174°; C5-C6-C7-S8 -108°; C6-C7-S8-C9 69°	0.00
3	C1-O2-C3-O4 0°; O2-C3-C5-C6 2°; C5-C6-C7-S8 -108°; C6-C7-S8-C9 68°	7.87
4	C1-O2-C3-O4 0°; O2-C3-C5-C6 -174°; C5-C6-C7-S8 122°; C6-C7-S8-C9 76°	10.21

COC(=O)/C=C/C[N+](=O)[O-]:

conformer	shape	ΔE (kJ/mol)
1	C1-O2-C3-O4 0°; O2-C3-C5-C6 -178°; C5-C6-C7-N8 -121°; C6-C7-N8-O9 119°	0.00
2	C1-O2-C3-O4 0°; O2-C3-C5-C6 179°; C5-C6-C7-N8 0°; C6-C7-N8-O9 -89°	0.52
3	C1-O2-C3-O4 1°; O2-C3-C5-C6 0°; C5-C6-C7-N8 -124°; C6-C7-N8-O9 -54°	1.59
4	C1-O2-C3-O4 0°; O2-C3-C5-C6 0°; C5-C6-C7-N8 0°; C6-C7-N8-O9 -89°	4.91

COC(=O)/C=C\C[N+](=O)[O-]:

conformer	shape	ΔE (kJ/mol)
1	C1-O2-C3-O4 0°; O2-C3-C5-C6 -179°; C5-C6-C7-N8 178°; C6-C7-N8-O9 -152°	0.00
2	C1-O2-C3-O4 0°; O2-C3-C5-C6 3°; C5-C6-C7-N8 174°; C6-C7-N8-O9 -166°	8.82

COC(=O)/C=C/Cc1ccc(C#N)cc1:

conformer	shape	ΔE (kJ/mol)
1	C1-O2-C3-O4 0°; O2-C3-C5-C6 180°; C5-C6-C7-C8 0°; C6-C7-C8-C9 -89°	0.00
2	C1-O2-C3-O4 0°; O2-C3-C5-C6 -179°; C5-C6-C7-C8 120°; C6-C7-C8-C9 119°	1.69
3	C1-O2-C3-O4 0°; O2-C3-C5-C6 -179°; C5-C6-C7-C8 -119°; C6-C7-C8-C9 -95°	2.16
4	C1-O2-C3-O4 0°; O2-C3-C5-C6 -1°; C5-C6-C7-C8 0°; C6-C7-C8-C9 -89°	3.50
5	C1-O2-C3-O4 1°; O2-C3-C5-C6 1°; C5-C6-C7-C8 -120°; C6-C7-C8-C9 -97°	4.28

COC(=O)/C=C\Cc1ccc(C#N)cc1:

conformer	shape	ΔE (kJ/mol)
1	C1-O2-C3-O4 0°; O2-C3-C5-C6 167°; C5-C6-C7-C8 105°; C6-C7-C8-C9 -84°	0.00
2	C1-O2-C3-O4 0°; O2-C3-C5-C6 -169°; C5-C6-C7-C8 -103°; C6-C7-C8-C9 91°	0.17
3	C1-O2-C3-O4 0°; O2-C3-C5-C6 165°; C5-C6-C7-C8 106°; C6-C7-C8-C9 -75°	0.18

COC(=O)/C=C\Cc1ccc(Cl)cc1:

conformer	shape	ΔE (kJ/mol)
1	C1-O2-C3-O4 0°; O2-C3-C5-C6 168°; C5-C6-C7-C8 106°; C6-C7-C8-C9 99°	0.00
2	C1-O2-C3-O4 0°; O2-C3-C5-C6 -170°; C5-C6-C7-C8 -104°; C6-C7-C8-C9 87°	0.08